Calculated acidities of C=NC(=O)CC(F)(F)F (gas phase, 298.15 K, ±0.5 kcal/mol):

ion formed: atom, deprotonation enthalpy (kcal/mol)
- C=NC(=O)[CH-]C(F)(F)F: C, 343.3